**Conformers, computed (gas phase, atoms numbered as in the SMILES, hydrogens last, from a machine-learned potential, ±0.1 kcal/mol)**

N[C@H]1C[C@H](F)CCC1=O:

conformer,shape,ΔE (kcal/mol)
1,H10-N1-C2-C3 -68°,0.00
2,H10-N1-C2-C3 55°,2.60
3,H10-N1-C2-C3 87°,3.77
4,H10-N1-C2-C3 -65°,3.90
5,H10-N1-C2-C3 -33°,5.59

19
N[C@H]1C[C@H](F)CCC1=O conformer 1, 0.00 kcal/mol
N -0.709 0.338 -2.433
C -0.107 0.439 -1.121
C -1.200 0.509 -0.051
C -0.638 0.593 1.352
F 0.046 1.809 1.478
C 0.331 -0.527 1.663
C 1.449 -0.604 0.619
C 0.857 -0.689 -0.766
O 1.092 -1.598 -1.531
H -1.165 -0.564 -2.517
H 0.018 0.328 -3.138
H 0.465 1.370 -1.069
H -1.839 1.368 -0.252
H -1.824 -0.387 -0.117
H -1.444 0.619 2.085
H -0.227 -1.466 1.679
H 0.750 -0.379 2.658
H 2.094 -1.464 0.782
H 2.052 0.305 0.680

19
N[C@H]1C[C@H](F)CCC1=O conformer 2, 2.60 kcal/mol
N -1.573 0.293 1.247
C -0.523 1.056 0.567
C 0.844 0.495 0.953
C 1.033 -0.921 0.447
F 2.315 -1.341 0.797
C 0.887 -0.995 -1.057
C -0.496 -0.492 -1.481
C -0.742 0.893 -0.934
O -1.085 1.827 -1.625
H -1.402 0.291 2.245
H -2.471 0.736 1.106
H -0.555 2.128 0.778
H 0.963 0.522 2.038
H 1.629 1.120 0.522
H 0.333 -1.601 0.932
H 1.667 -0.378 -1.509
H 1.040 -2.019 -1.394
H -1.263 -1.152 -1.069
H -0.601 -0.462 -2.562

19
N[C@H]1C[C@H](F)CCC1=O conformer 3, 3.77 kcal/mol
N 0.991 -0.833 2.146
C 0.156 -0.426 1.036
C 0.439 1.012 0.612
C -0.498 1.488 -0.488
F -1.627 2.068 0.099
C -0.977 0.356 -1.390
C 0.066 -0.750 -1.505
C 0.409 -1.338 -0.153
O 0.870 -2.449 -0.022
H 0.570 -0.588 3.031
H 1.116 -1.838 2.118
H -0.921 -0.516 1.246
H 0.347 1.685 1.463
H 1.475 1.071 0.272
H -0.022 2.280 -1.066
H -1.887 -0.048 -0.944
H -1.248 0.740 -2.371
H -0.258 -1.557 -2.160
H 0.998 -0.358 -1.924

19
N[C@H]1C[C@H](F)CCC1=O conformer 4, 3.90 kcal/mol
N 1.090 1.858 -0.193
C -0.240 1.325 0.115
C -0.784 0.529 -1.068
C -0.091 -0.809 -1.216
F -0.666 -1.490 -2.284
C -0.231 -1.649 0.035
C 0.374 -0.916 1.234
C -0.215 0.472 1.381
O -0.615 0.899 2.442
H 1.769 1.120 -0.322
H 1.419 2.434 0.571
H -0.890 2.175 0.316
H -0.670 1.116 -1.978
H -1.848 0.334 -0.916
H 0.965 -0.679 -1.471
H -1.293 -1.834 0.205
H 0.254 -2.613 -0.109
H 0.216 -1.457 2.164
H 1.454 -0.813 1.092

N[C@H]1C[C@@H](F)CCC1=O:

conformer,shape,ΔE (kcal/mol)
1,H10-N1-C2-C3 -176°,0.00
2,H10-N1-C2-C3 -56°,1.13
3,H10-N1-C2-C3 -69°,2.63
4,H10-N1-C2-C3 -27°,2.73
5,H10-N1-C2-C3 89°,3.03

19
N[C@H]1C[C@@H](F)CCC1=O conformer 1, 0.00 kcal/mol
N 1.698 -1.625 1.022
C 0.574 -1.023 0.341
C -0.167 -0.067 1.278
C -1.358 0.565 0.593
F -1.978 1.436 1.483
C -0.955 1.334 -0.647
C -0.237 0.406 -1.630
C 0.923 -0.287 -0.953
O 2.052 -0.253 -1.386
H 2.220 -2.197 0.370
H 2.341 -0.896 1.306
H -0.122 -1.821 0.055
H 0.513 0.729 1.596
H -0.482 -0.610 2.168
H -2.097 -0.200 0.338
H -0.291 2.147 -0.347
H -1.834 1.778 -1.110
H 0.134 0.946 -2.497
H -0.933 -0.363 -1.979

19
N[C@H]1C[C@@H](F)CCC1=O conformer 2, 1.13 kcal/mol
N -1.752 1.260 0.133
C -0.842 0.461 0.952
C -0.888 -1.004 0.518
C -0.108 -1.290 -0.749
F -0.738 -0.656 -1.833
C 1.317 -0.785 -0.680
C 1.358 0.711 -0.361
C 0.583 1.002 0.904
O 1.049 1.642 1.822
H -1.543 1.162 -0.851
H -1.688 2.238 0.381
H -1.171 0.544 1.987
H -1.928 -1.303 0.391
H -0.456 -1.623 1.307
H -0.129 -2.357 -0.973
H 1.821 -0.987 -1.625
H 1.840 -1.348 0.096
H 0.900 1.262 -1.184
H 2.376 1.071 -0.235

19
N[C@H]1C[C@@H](F)CCC1=O conformer 3, 2.63 kcal/mol
N 0.468 -2.058 -1.416
C 0.134 -1.088 -0.396
C 1.333 -0.167 -0.131
C 0.975 1.118 0.603
F 0.788 2.132 -0.346
C -0.317 0.997 1.384
C -1.477 0.733 0.422
C -1.117 -0.262 -0.663
O -1.787 -0.406 -1.660
H 0.563 -1.578 -2.304
H -0.310 -2.693 -1.544
H -0.078 -1.631 0.531
H 2.078 -0.728 0.431
H 1.791 0.109 -1.081
H 1.798 1.446 1.235
H -0.497 1.906 1.954
H -0.207 0.181 2.102
H -1.793 1.648 -0.073
H -2.345 0.340 0.953

19
N[C@H]1C[C@@H](F)CCC1=O conformer 4, 2.73 kcal/mol
N 0.147 1.855 -0.995
C -0.848 0.879 -0.543
C -0.653 -0.547 -1.081
C 0.562 -1.246 -0.498
F 1.724 -0.623 -0.989
C 0.609 -1.196 1.015
C 0.455 0.235 1.546
C -0.811 0.825 0.979
O -1.752 1.162 1.661
H 1.024 1.405 -1.217
H -0.177 2.321 -1.828
H -1.836 1.242 -0.816
H -1.528 -1.148 -0.822
H -0.576 -0.527 -2.169
H 0.608 -2.277 -0.848
H 1.546 -1.632 1.357
H -0.202 -1.820 1.399
H 0.406 0.254 2.632
H 1.302 0.839 1.218

N[C@H]1C[C@@H](O)CCC1=O:

conformer,shape,ΔE (kcal/mol)
1,H10-N1-C2-C3 62°; C3-C4-O5-H16 43°; hydrogen bond O5-H···N1 1.99 Å,0.00
2,H10-N1-C2-C3 -175°; C3-C4-O5-H16 -57°,0.82
3,H10-N1-C2-C3 -172°; C3-C4-O5-H16 -180°,1.07
4,H10-N1-C2-C3 92°; C3-C4-O5-H16 57°,1.64
5,H10-N1-C2-C3 -160°; C3-C4-O5-H16 0°; hydrogen bond O5-H···N1 1.98 Å,1.98

N[C@H]1CCC(=O)[C@H](Br)C1:

conformer,shape,ΔE (kcal/mol)
1,H10-N1-C2-C3 178°,0.00
2,H10-N1-C2-C3 61°,0.35
3,H10-N1-C2-C3 -65°,0.36
4,H10-N1-C2-C3 176°,3.16
5,H10-N1-C2-C3 -54°,3.25

19
N[C@H]1CCC(=O)[C@H](Br)C1 conformer 1, 0.00 kcal/mol
N 0.151 1.619 -1.768
C -0.125 0.460 -0.925
C 1.187 -0.211 -0.545
C 0.956 -1.405 0.386
C 0.177 -0.981 1.605
O 0.531 -1.208 2.739
C -1.081 -0.170 1.338
Br -2.446 -1.421 0.689
C -0.841 0.941 0.331
H -0.714 2.054 -2.063
H 0.631 1.331 -2.612
H -0.761 -0.284 -1.421
H 1.708 -0.545 -1.444
H 1.825 0.531 -0.059
H 0.377 -2.169 -0.137
H 1.891 -1.850 0.718
H -1.471 0.195 2.282
H -0.209 1.695 0.808
H -1.788 1.420 0.079

19
N[C@H]1CCC(=O)[C@H](Br)C1 conformer 2, 0.35 kcal/mol
N 1.177 1.973 -0.830
C 0.225 0.913 -0.521
C 0.647 -0.474 -1.006
C -0.384 -1.549 -0.646
C -0.647 -1.538 0.838
O -0.553 -2.515 1.544
C -0.974 -0.179 1.436
Br -2.801 0.269 0.885
C 0.002 0.895 0.986
H 1.296 2.058 -1.831
H 2.088 1.744 -0.449
H -0.719 1.180 -1.003
H 0.799 -0.457 -2.086
H 1.611 -0.723 -0.550
H -1.323 -1.338 -1.161
H -0.053 -2.546 -0.927
H -1.026 -0.272 2.516
H 0.960 0.681 1.476
H -0.326 1.875 1.329

19
N[C@H]1CCC(=O)[C@H](Br)C1 conformer 3, 0.36 kcal/mol
N -1.923 0.158 -1.502
C -0.886 0.355 -0.495
C -0.977 -0.759 0.538
C 0.047 -0.583 1.663
C 1.440 -0.455 1.102
O 2.373 -1.140 1.453
C 1.609 0.560 -0.017
Br 1.544 2.344 0.795
C 0.528 0.414 -1.076
H -1.748 -0.693 -2.023
H -1.919 0.916 -2.171
H -1.098 1.305 0.001
H -0.809 -1.718 0.037
H -1.985 -0.786 0.949
H -0.180 0.331 2.216
H 0.036 -1.418 2.359
H 2.613 0.478 -0.420
H 0.722 -0.528 -1.604
H 0.613 1.220 -1.806

19
N[C@H]1CCC(=O)[C@H](Br)C1 conformer 4, 3.16 kcal/mol
N 1.305 0.429 -1.545
C 0.843 -0.635 -0.656
C 1.228 -0.312 0.783
C 0.391 0.837 1.356
C -1.086 0.527 1.240
O -1.832 0.504 2.186
C -1.504 0.204 -0.188
Br -3.386 -0.206 -0.321
C -0.659 -0.943 -0.739
H 1.113 0.193 -2.510
H 0.833 1.304 -1.361
H 1.379 -1.536 -0.956
H 2.286 -0.060 0.828
H 1.069 -1.200 1.398
H 0.616 1.014 2.405
H 0.599 1.760 0.808
H -1.362 1.101 -0.792
H -0.881 -1.843 -0.162
H -0.950 -1.138 -1.772

N[C@H]1CCC(=O)[C@@H](Br)C1:

conformer,shape,ΔE (kcal/mol)
1,H10-N1-C2-C3 61°,0.00
2,H10-N1-C2-C3 178°,0.05
3,H10-N1-C2-C3 -73°,0.41
4,H10-N1-C2-C3 -168°,0.89
5,H10-N1-C2-C3 65°,2.74

19
N[C@H]1CCC(=O)[C@@H](Br)C1 conformer 1, 0.00 kcal/mol
N -1.325 1.913 -0.606
C -0.289 0.895 -0.487
C 0.308 0.942 0.910
C 1.351 -0.161 1.103
C 0.759 -1.520 0.796
O 0.780 -2.438 1.576
C 0.116 -1.583 -0.583
Br -0.670 -3.311 -0.934
C -0.917 -0.472 -0.739
H -0.935 2.834 -0.454
H -1.722 1.912 -1.536
H 0.528 1.033 -1.213
H -0.503 0.822 1.632
H 0.763 1.917 1.094
H 2.189 0.006 0.419
H 1.738 -0.184 2.118
H 0.905 -1.464 -1.326
H -1.343 -0.518 -1.742
H -1.732 -0.624 -0.028

19
N[C@H]1CCC(=O)[C@@H](Br)C1 conformer 2, 0.05 kcal/mol
N -1.099 2.186 -0.171
C -0.557 0.908 0.269
C -1.280 -0.220 -0.452
C -0.776 -1.591 0.001
C 0.725 -1.700 -0.162
O 1.258 -2.564 -0.811
C 1.472 -0.577 0.546
Br 3.383 -0.715 0.308
C 0.957 0.776 0.065
H -0.654 2.950 0.320
H -0.909 2.323 -1.157
H -0.770 0.822 1.339
H -1.117 -0.111 -1.529
H -2.351 -0.133 -0.278
H -1.015 -1.730 1.060
H -1.234 -2.401 -0.562
H 1.301 -0.680 1.618
H 1.482 1.571 0.595
H 1.186 0.885 -0.999

19
N[C@H]1CCC(=O)[C@@H](Br)C1 conformer 3, 0.41 kcal/mol
N 1.485 -1.435 -0.094
C 0.909 -0.384 0.741
C 1.098 0.973 0.070
C 0.189 1.138 -1.154
C -1.249 0.997 -0.730
O -2.094 1.840 -0.921
C -1.583 -0.264 0.052
Br -1.741 -1.713 -1.267
C -0.564 -0.569 1.144
H 0.909 -1.609 -0.908
H 1.508 -2.308 0.417
H 1.489 -0.380 1.665
H 2.140 1.080 -0.226
H 0.871 1.764 0.789
H 0.314 2.110 -1.624
H 0.420 0.369 -1.893
H -2.588 -0.170 0.450
H -0.781 0.135 1.954
H -0.733 -1.572 1.538

19
N[C@H]1CCC(=O)[C@@H](Br)C1 conformer 4, 0.89 kcal/mol
N 1.739 0.185 -0.853
C 1.099 -0.198 0.403
C 0.346 1.009 0.958
C -0.811 1.413 0.039
C -1.771 0.264 -0.093
O -2.948 0.332 0.178
C -1.157 -1.058 -0.526
Br -0.941 -0.984 -2.471
C 0.144 -1.373 0.202
H 2.088 -0.625 -1.348
H 2.529 0.790 -0.672
H 1.829 -0.518 1.156
H 1.034 1.848 1.072
H -0.033 0.769 1.955
H -1.354 2.274 0.422
H -0.407 1.643 -0.947
H -1.894 -1.841 -0.377
H -0.145 -1.728 1.196
H 0.652 -2.203 -0.292

N[C@H]1CCC(=O)[C@@H](C(F)(F)F)C1:

conformer,shape,ΔE (kcal/mol)
1,H13-N1-C2-C3 60°; C5-C7-C8-F9 -178°,0.00
2,H13-N1-C2-C3 -64°; C5-C7-C8-F9 -178°,0.16
3,H13-N1-C2-C3 -173°; C5-C7-C8-F9 178°,3.08
4,H13-N1-C2-C3 -59°; C5-C7-C8-F9 178°,4.16
5,H13-N1-C2-C3 -180°; C5-C7-C8-F9 -64°,4.63